## Geometry, computed (isolated molecules, Å, at the energy minimum)

40
C13H19F5O2S
C 0.03 -0.92 0.38
H -1.57 -1.98 -0.53
F 1.72 -2.67 -3.44
H -0.19 -2.98 -0.15
H 0.17 -2.48 3.22
H -1.77 1.23 -3.15
H -1.31 3.76 -1.20
C -1.85 0.89 -2.11
H 1.12 -0.82 0.29
C 0.02 -1.89 -1.99
F 0.77 -4.10 -2.14
O -0.31 -1.26 1.72
C 0.66 -2.06 2.34
S 0.58 -0.22 -2.43
C -0.63 0.42 0.08
H 1.00 -2.86 1.68
H 0.19 2.51 -2.62
C 0.18 2.23 -1.56
H 1.22 2.09 -1.28
C -0.43 3.34 -0.71
C -0.79 2.85 0.71
O 1.81 -1.36 2.70
H -0.50 3.60 1.45
C -0.49 -2.01 -0.55
C 1.18 -2.83 -2.22
H 0.95 1.59 0.97
C -0.14 1.52 1.02
H 0.30 4.14 -0.65
H 1.30 -1.07 4.68
F -2.71 1.72 -1.46
F -2.45 -0.33 -2.12
H -1.70 0.28 0.28
H -0.76 -2.20 -2.69
H -0.38 1.21 2.04
C -0.50 0.85 -1.41
H 0.85 0.25 3.58
H 2.55 -0.01 4.00
H -1.87 2.73 0.79
C 1.61 -0.50 3.80
F 2.16 -2.67 -1.33

Structure: COCO[C@H]1C[C@H](C(F)(F)F)S[C@]2(C(F)F)CCCC[C@H]12